**Geometry and vibrations, computed (gas phase, Å, at the energy minimum)**

**CN1CC[C@H](S(=O)(=O)Nc2cnno2)[C@H]2CC[C@@H]21, C10H16N4O3S**

Harmonic vibrations (cm^-1): 28, 32, 50, 89, 113, 135, 178, 202, 225, 237, 249, 258, 277, 286, 307, 345, 362, 414, 444, 470, 479, 491, 498, 548, 578, 615, 639, 668, 715, 766, 779, 795, 804, 828, 872, 891, 924, 929, 948, 963, 993, 1035, 1042, 1053, 1082, 1094, 1114, 1114, 1135, 1162, 1181, 1191, 1195, 1200, 1224, 1238, 1247, 1257, 1260, 1268, 1288, 1315, 1321, 1325, 1337, 1374, 1392, 1416, 1423, 1436, 1459, 1459, 1486, 1490, 1493, 1498, 1503, 1509, 1515, 1620, 2876, 2914, 2946, 3049, 3056, 3064, 3070, 3077, 3081, 3085, 3114, 3128, 3130, 3146, 3319, 3592
Zero-point energy: 723 kJ/mol
Entropy at 298.15 K (vibrations below 60 cm^-1 counted as 60): 534.9 J/(mol K)
Rotational constants (GHz): 0.608, 0.276, 0.235

34
CN1CC[C@H](S(=O)(=O)Nc2cnno2)[C@H]2CC[C@@H]21
C -0.5248 1.4043 3.5122
N 0.2579 0.8084 2.4439
C 0.1183 -0.6520 2.4650
C 0.8654 -1.3648 1.3294
C 0.4492 -0.8406 -0.0577
S 1.4190 -1.6191 -1.3231
O 2.7695 -1.1788 -1.2295
O 1.0720 -2.9990 -1.3800
N 0.8545 -0.9285 -2.7277
C -0.4425 -1.1189 -3.1496
C -1.3257 -2.1476 -3.0076
N -2.4708 -1.7451 -3.6470
N -2.3636 -0.6139 -4.1503
O -0.9948 -0.1323 -3.8333
C 0.6375 0.6536 0.0184
C 0.1183 1.8151 -0.8581
C -0.0574 2.6008 0.4811
C -0.2045 1.2205 1.1456
H -1.5914 1.1418 3.4401
H -0.1501 1.0644 4.4760
H -0.4314 2.4879 3.4682
H 0.5007 -1.0197 3.4171
H -0.9503 -0.9257 2.4127
H 0.6757 -2.4351 1.4027
H 1.9380 -1.2033 1.4471
H -0.5863 -1.1080 -0.2855
H 1.2595 -0.0274 -2.9367
H -1.2145 -3.1026 -2.5353
H 1.6829 0.8563 0.2602
H 0.7939 2.2319 -1.6009
H -0.8449 1.5962 -1.3183
H 0.8772 3.0793 0.7697
H -0.8830 3.3020 0.5611
H -1.2534 0.9000 0.9901

**CN1CC[C@H](S(=O)(=O)Nc2cnno2)[C@@H]2CC[C@@H]21, C10H16N4O3S**

Harmonic vibrations (cm^-1): 24, 33, 58, 78, 134, 152, 166, 181, 240, 244, 259, 263, 282, 287, 308, 329, 364, 394, 422, 433, 484, 496, 513, 552, 599, 626, 668, 691, 710, 762, 771, 793, 795, 820, 897, 912, 920, 939, 956, 964, 966, 999, 1044, 1056, 1062, 1075, 1105, 1117, 1126, 1157, 1175, 1183, 1192, 1207, 1227, 1246, 1258, 1262, 1268, 1275, 1295, 1306, 1327, 1332, 1339, 1364, 1374, 1401, 1407, 1423, 1456, 1461, 1477, 1488, 1495, 1499, 1500, 1506, 1514, 1625, 2914, 2951, 2962, 3023, 3060, 3064, 3076, 3082, 3088, 3093, 3118, 3127, 3129, 3143, 3326, 3605
Zero-point energy: 723 kJ/mol
Entropy at 298.15 K (vibrations below 60 cm^-1 counted as 60): 533.9 J/(mol K)
Rotational constants (GHz): 0.572, 0.298, 0.254

34
CN1CC[C@H](S(=O)(=O)Nc2cnno2)[C@@H]2CC[C@@H]21
C -1.4813 2.4325 -2.1140
N -0.9238 1.3800 -1.2851
C -1.9075 0.8585 -0.3510
C -1.2248 -0.0417 0.6676
C -0.6349 -1.2362 -0.0689
S 0.2384 -2.3650 0.9942
O -0.6101 -2.7076 2.0857
O 0.8537 -3.3476 0.1682
N 1.4972 -1.5099 1.6418
C 1.4040 -0.6844 2.7383
C 0.5612 -0.6253 3.8075
N 1.0025 0.4255 4.5701
N 2.0030 0.9816 4.0850
O 2.3182 0.2668 2.8230
C 0.1997 -0.8326 -1.2713
C 1.5415 -0.0657 -1.1765
C 1.1183 0.6822 -2.4619
C -0.3477 0.3382 -2.1198
H -1.8363 3.2468 -1.4849
H -2.3190 2.0744 -2.7311
H -0.7127 2.8229 -2.7786
H -2.7124 0.3051 -0.8661
H -2.3707 1.7031 0.1581
H -1.9312 -0.3812 1.4238
H -0.4430 0.5358 1.1625
H -1.4578 -1.8701 -0.4190
H 2.2884 -1.3701 1.0321
H -0.2784 -1.2358 4.0693
H 0.3432 -1.6967 -1.9178
H 1.5727 0.6153 -0.3286
H 2.4525 -0.6610 -1.2170
H 1.4531 0.1601 -3.3565
H 1.3635 1.7385 -2.5333
H -1.0195 0.0637 -2.9457

**CC(=O)c1cc(F)ncc1/C=N/O, C8H7FN2O2**

Harmonic vibrations (cm^-1): 37, 75, 92, 142, 157, 176, 208, 224, 334, 340, 385, 413, 425, 438, 449, 529, 551, 597, 646, 675, 733, 764, 864, 885, 941, 946, 969, 977, 1004, 1045, 1091, 1212, 1228, 1273, 1297, 1313, 1329, 1395, 1407, 1443, 1478, 1488, 1527, 1605, 1637, 1674, 1753, 3048, 3122, 3169, 3182, 3208, 3232, 3840
Zero-point energy: 377 kJ/mol
Entropy at 298.15 K (vibrations below 60 cm^-1 counted as 60): 451.5 J/(mol K)
Rotational constants (GHz): 1.032, 0.604, 0.386

20
CC(=O)c1cc(F)ncc1/C=N/O
C -1.3055 -1.0195 2.4592
C -0.2707 -0.2774 1.6534
O 0.5451 0.4430 2.1878
C -0.2649 -0.4696 0.1635
C -0.8629 -1.6016 -0.3784
C -0.7815 -1.7809 -1.7498
F -1.3244 -2.8786 -2.2728
N -0.2174 -0.9564 -2.5935
C 0.3313 0.1438 -2.0723
C 0.3625 0.4392 -0.7079
C 0.9959 1.6878 -0.2656
N 1.9225 2.1837 -0.9921
O 2.3620 3.3946 -0.4576
H -1.2869 -0.6418 3.4760
H -2.2992 -0.9033 2.0294
H -1.0718 -2.0846 2.4747
H -1.3578 -2.3427 0.2285
H 0.7728 0.8391 -2.7715
H 0.6819 2.1807 0.6453
H 3.0690 3.6447 -1.0565